**Conformers of O=C(COC(F)(F)F)/N=C\c1ccco1, computed (gas phase, atoms numbered as in the SMILES, hydrogens last, ±0.004 eV)**

conformer: shape | relative energy (eV)
- 1: O1-C2-C3-O4 -167°; C2-C3-O4-C5 167°; C3-O4-C5-F6 178°; O1-C2-N9-C10 101°; N9-C10-C11-C12 -180° | 0.000
- 2: O1-C2-C3-O4 -167°; C2-C3-O4-C5 175°; C3-O4-C5-F6 179°; O1-C2-N9-C10 99°; N9-C10-C11-C12 -179° | 0.002
- 3: O1-C2-C3-O4 -2°; C2-C3-O4-C5 -97°; C3-O4-C5-F6 -66°; O1-C2-N9-C10 81°; N9-C10-C11-C12 -12° | 0.032
- 4: O1-C2-C3-O4 1°; C2-C3-O4-C5 -97°; C3-O4-C5-F6 177°; O1-C2-N9-C10 89°; N9-C10-C11-C12 -175° | 0.037
- 5: O1-C2-C3-O4 -7°; C2-C3-O4-C5 179°; C3-O4-C5-F6 60°; O1-C2-N9-C10 89°; N9-C10-C11-C12 -176° | 0.062